Conformers, calculated (gas phase, atoms numbered as in the SMILES, hydrogens last, machine-learned potential, ±0.4 kJ/mol)

**N[C@@H]1C(=O)N[C@H]1CF**

| conformer | shape | energy above the lowest (kJ/mol) |
| --- | --- | --- |
| 1 | H9-N1-C2-C3 -80°; N5-C6-C7-F8 -71° | 0.0 |
| 2 | H9-N1-C2-C3 -84°; N5-C6-C7-F8 57° | 3.5 |
| 3 | H9-N1-C2-C3 38°; N5-C6-C7-F8 175° | 7.5 |
| 4 | H9-N1-C2-C3 177°; N5-C6-C7-F8 -69° | 8.4 |

**C#C/C=C/C=C/S**

| conformer | shape | energy above the lowest (kJ/mol) |
| --- | --- | --- |
| 1 | C3-C4-C5-C6 -180°; C5-C6-S7-H13 0° | 0.0 |
| 2 | C3-C4-C5-C6 179°; C5-C6-S7-H13 -178° | 1.2 |
| 3 | C3-C4-C5-C6 30°; C5-C6-S7-H13 6° | 13.6 |

**C#C/C=C\C=C/S**

| conformer | shape | energy above the lowest (kJ/mol) |
| --- | --- | --- |
| 1 | C3-C4-C5-C6 180°; C5-C6-S7-H13 179° | 0.0 |
| 2 | C3-C4-C5-C6 -179°; C5-C6-S7-H13 0° | 2.7 |
| 3 | C3-C4-C5-C6 52°; C5-C6-S7-H13 -2° | 15.8 |
| 4 | C3-C4-C5-C6 47°; C5-C6-S7-H13 153° | 18.0 |

**C#C/C=C\C=C\S**

| conformer | shape | energy above the lowest (kJ/mol) |
| --- | --- | --- |
| 1 | C3-C4-C5-C6 180°; C5-C6-S7-H13 0° | 0.0 |
| 2 | C3-C4-C5-C6 180°; C5-C6-S7-H13 -179° | 1.8 |
| 3 | C3-C4-C5-C6 0°; C5-C6-S7-H13 0° | 13.3 |

**CSc1cccc(NC(C)=O)c1C(=O)N/C=C/c1cnccn1**

| conformer | shape | energy above the lowest (kJ/mol) |
| --- | --- | --- |
| 1 | C1-S2-C3-C4 -125°; C6-C7-N8-C9 -16°; C7-N8-C9-C10 -180°; C7-C12-C13-O14 39°; C12-C13-N15-C16 -177°; hydrogen bond N8-H···O14 1.84 Å | 0.0 |
| 2 | C1-S2-C3-C4 4°; C6-C7-N8-C9 18°; C7-N8-C9-C10 -180°; C7-C12-C13-O14 -42°; C12-C13-N15-C16 178°; hydrogen bond N8-H···O14 1.88 Å | 3.1 |
| 3 | C1-S2-C3-C4 124°; C6-C7-N8-C9 15°; C7-N8-C9-C10 -179°; C7-C12-C13-O14 -38°; C12-C13-N15-C16 177°; hydrogen bond N8-H···O14 1.84 Å | 4.8 |
| 4 | C1-S2-C3-C4 -2°; C6-C7-N8-C9 -17°; C7-N8-C9-C10 176°; C7-C12-C13-O14 43°; C12-C13-N15-C16 -177°; hydrogen bond N8-H···O14 1.89 Å | 7.4 |
| 5 | C1-S2-C3-C4 5°; C6-C7-N8-C9 17°; C7-N8-C9-C10 180°; C7-C12-C13-O14 -43°; C12-C13-N15-C16 178°; hydrogen bond N8-H···O14 1.89 Å | 7.7 |

**CSc1cccc(NC(C)=O)c1C(=O)N/C=C\c1cnccn1**

| conformer | shape | energy above the lowest (kJ/mol) |
| --- | --- | --- |
| 1 | C1-S2-C3-C4 127°; C6-C7-N8-C9 18°; C7-N8-C9-C10 179°; C7-C12-C13-O14 -45°; C12-C13-N15-C16 180°; hydrogen bond N8-H···O14 1.89 Å; hydrogen bond N15-H···N23 2.00 Å | 0.0 |
| 2 | C1-S2-C3-C4 128°; C6-C7-N8-C9 19°; C7-N8-C9-C10 177°; C7-C12-C13-O14 -46°; C12-C13-N15-C16 -180°; hydrogen bond N8-H···O14 1.90 Å; hydrogen bond N15-H···N23 1.99 Å | 0.1 |
| 3 | C1-S2-C3-C4 11°; C6-C7-N8-C9 19°; C7-N8-C9-C10 179°; C7-C12-C13-O14 -45°; C12-C13-N15-C16 177°; hydrogen bond N8-H···O14 1.92 Å; hydrogen bond N15-H···N23 1.97 Å | 0.8 |
| 4 | C1-S2-C3-C4 52°; C6-C7-N8-C9 -17°; C7-N8-C9-C10 178°; C7-C12-C13-O14 49°; C12-C13-N15-C16 -178°; hydrogen bond N8-H···O14 1.94 Å; hydrogen bond N15-H···N23 2.01 Å | 5.9 |